One bond to hydrogen stretched or pressed: computed positions (Å) and forces (eV/Å, ±0.009); atoms in the order of the SMILES, hydrogens last

| molecule | bond | relaxed length (Å) | length (Å) | force on H, away from its neighbour (eV/Å) | energy above the relaxed shape (eV) |
| --- | --- | --- | --- | --- | --- |
| C=C(C)/C=C\[C@H]1C[C@@H]1B(O)O | O10–H23 | 0.957 | 1.148 | -5.408 | 0.642 |
| O=C(CCF)SCc1cccs1 | C10–H20 | 1.078 | 1.401 | -4.853 | 1.055 |

C=C(C)/C=C\[C@H]1C[C@@H]1B(O)O

24
positions, forces
C 2.827 -1.502 -2.141 0.008 -0.009 -0.011
C 1.926 -1.063 -1.247 0.011 0.005 -0.007
C 1.205 -2.042 -0.367 -0.002 -0.018 -0.009
C 1.678 0.378 -1.165 0.003 0.007 0.002
C 0.836 1.089 -0.393 0.004 -0.026 -0.006
C -0.126 0.656 0.632 0.023 0.035 -0.032
C -0.451 1.604 1.739 -0.031 -0.021 0.014
C -1.483 1.377 0.658 0.046 -0.028 0.046
B -2.733 0.514 0.960 0.116 0.261 -0.189
O -3.940 0.667 0.333 -0.291 3.741 -3.556
O -2.628 -0.474 1.895 -0.064 -0.033 -0.003
H 3.359 -0.814 -2.786 -0.009 -0.012 0.018
H 3.048 -2.556 -2.244 -0.003 0.024 0.000
H 1.398 -1.844 0.687 -0.001 0.000 0.000
H 1.534 -3.055 -0.589 -0.004 0.013 0.006
H 0.126 -1.993 -0.520 0.002 0.002 0.003
H 2.285 0.958 -1.852 -0.009 -0.004 0.004
H 0.851 2.165 -0.544 0.002 0.011 0.002
H -0.172 -0.388 0.886 -0.006 -0.022 0.010
H 0.060 2.555 1.740 0.015 0.020 0.002
H -0.657 1.182 2.712 0.003 0.009 -0.009
H -1.564 2.177 -0.069 -0.005 -0.006 -0.003
H -3.940 1.512 -0.444 0.189 -3.942 3.703
H -3.450 -0.960 1.991 0.003 -0.006 0.016

O=C(CCF)SCc1cccs1

21
positions, forces
O 1.013 -0.250 -1.156 -0.003 -0.002 0.015
C 1.122 -0.861 -0.120 -0.004 0.012 -0.018
C 1.420 -2.345 -0.074 0.007 -0.016 0.027
C 2.533 -2.707 -1.027 -0.012 0.006 -0.026
F 3.718 -2.149 -0.573 -0.001 -0.003 0.001
S 0.932 -0.134 1.477 0.002 0.013 0.000
C 0.484 1.554 0.974 0.014 -0.012 -0.030
C -0.969 1.721 0.691 -0.078 0.016 0.016
C -1.612 1.574 -0.507 -0.017 -0.056 -0.297
C -3.016 1.773 -0.406 -2.715 -0.230 -3.218
C -3.411 2.067 0.868 -0.315 -0.002 -0.191
S -2.082 2.102 1.946 0.016 -0.015 -0.050
H 0.506 -2.862 -0.378 0.008 0.001 0.001
H 1.666 -2.661 0.940 -0.004 0.004 -0.017
H 2.335 -2.309 -2.021 0.006 -0.005 0.017
H 2.670 -3.785 -1.075 -0.001 0.002 0.002
H 0.817 2.196 1.787 -0.006 0.002 -0.002
H 1.070 1.774 0.083 -0.006 -0.005 0.018
H -1.090 1.320 -1.417 0.001 0.005 0.012
H -3.904 1.690 -1.487 3.073 0.289 3.745
H -4.406 2.271 1.228 0.036 -0.002 -0.002